Calculated isomers (isolated molecules, 298.15 K)

C10H15F3O3S (±1.1 kJ/mol)

isomer	ΔH relative to the lowest isomer listed (kJ/mol)
OC[C@@H]1CC[C@@H]2CSCC[C@@]2(OC(F)(F)F)O1	15
OC[C@@H]1CC[C@H]2CSCC[C@@]2(OC(F)(F)F)O1	20
OC[C@@H]1CC[C@@H]2CSCC[C@]2(OC(F)(F)F)O1	11
OC[C@@H]1CC[C@H]2CSCC[C@]2(OC(F)(F)F)O1	0

C17H30O2 (±1.2 kJ/mol)

isomer	ΔH relative to the lowest isomer listed (kJ/mol)
CC(C)(C)[C@@H](O)[C@@H]1CCC[C@@H]2C[C@H]3COCC[C@H]3[C@H]21	5
CC(C)(C)[C@@H](O)[C@@H]1CCC[C@@H]2C[C@@H]3COCC[C@H]3[C@@H]21	0
CC(C)(C)[C@@H](O)[C@@H]1CCC[C@@H]2C[C@H]3COCC[C@@H]3[C@H]21	4
CC(C)(C)[C@@H](O)[C@@H]1CCC[C@H]2C[C@@H]3COCC[C@@H]3[C@@H]21	39

C14H14ClN (±3 kJ/mol)

isomer	ΔH relative to the lowest isomer listed (kJ/mol)
ClCNc1cccc(Cc2ccccc2)c1	0
CN(C)c1cccc(-c2ccc(Cl)cc2)c1	33
NCc1cccc(Cc2ccccc2)c1Cl	2
Clc1ccc(-c2ccc(C3CCC3)[nH]2)cc1	79

C12H13ClO (±1 kJ/mol)

isomer	ΔH relative to the lowest isomer listed (kJ/mol)
C[C@@H]1CC[C@@H](c2ccc(Cl)cc2)C1=O	0
C[C@@H]1CC[C@H](c2ccc(Cl)cc2)C1=O	2

C5H11ClNP (±1.5 kJ/mol)

isomer	ΔH relative to the lowest isomer listed (kJ/mol)
CP(C)[C@@H]1N[C@H]1CCl	0
CP(C)[C@@H]1C[N@@]1CCl	22

C9H14O3 (±0.9 kJ/mol)

isomer	ΔH relative to the lowest isomer listed (kJ/mol)
C=C[C@@H]1CCC[C@H](C(=O)OC)O1	0
C=C[C@@H]1CCC[C@@H](C(=O)OC)O1	1

C5H3N3 (±1.5 kJ/mol)

isomer	ΔH relative to the lowest isomer listed (kJ/mol)
N#Cc1ccncn1	6
C#Cc1ccnnn1	314
N#Cc1cncnc1	0
C#Cc1nccnn1	255
C#Cc1cnncn1	247

C11H11F3N3O4PS (±1.4 kJ/mol)

isomer	ΔH relative to the lowest isomer listed (kJ/mol)
C=Cc1nc(OC(F)(F)F)c([P@@](C)CO[C@@H](O)c2ncns2)o1	3
C=Cc1nc(OC(F)(F)F)c([P@@](C)CO[C@H](O)c2ncns2)o1	0